**Computed isomers of C4H9BO5 (isolated molecules, 298.15 K, ±0.5 kcal/mol)**

isomer,ΔH relative to the lowest isomer listed (kcal/mol)
O=CCOCOCB(O)O,41.5
OB(O)C(O)(O)C[C@@H]1CO1,39.2
O=C(CCO)[C@@H](O)B(O)O,20.3
CO[C@@H](O)C(=O)CB(O)O,18.6
O=C(CB(O)O)[C@@H](O)CO,13.5
O=C(O)CCOCB(O)O,10.4
COC[C@@H](B(O)O)C(=O)O,9.0
O=C(CB(O)O)CC(O)O,8.2
COC(=O)[C@@H](O)CB(O)O,6.4
CCOC(=O)OCB(O)O,6.2
O=C(O)[C@@H](CO)CB(O)O,1.6
O=C(O)C[C@@H](CO)B(O)O,0.0